Computed isomers (isolated molecules, 298.15 K)

C4H8BrNO2 (±1.5 kJ/mol):

| isomer | ΔH relative to the lowest isomer listed (kJ/mol) |
| --- | --- |
| O[C@@H]1CN(Br)CCO1 | 169 |
| C[C@@H](N)C(=O)OCBr | 32 |
| CC(=O)[C@@](N)(O)CBr | 29 |
| NCC[C@@H](Br)C(=O)O | 0 |

C5H7BrO4 (±1.9 kJ/mol):

| isomer | ΔH relative to the lowest isomer listed (kJ/mol) |
| --- | --- |
| O=C(OCBr)OC[C@@H]1CO1 | 235 |
| COCC(=O)OC(=O)CBr | 160 |
| CC(=O)[C@@H](O)C(=O)OCBr | 126 |
| CC(=O)COC(=O)[C@@H](O)Br | 118 |
| COC(=O)CC(=O)[C@@H](O)Br | 114 |
| CC(=O)OCC(=O)[C@@H](O)Br | 106 |
| COC(=O)COC(=O)CBr | 103 |
| CC(=O)OCC(=O)OCBr | 85 |
| O=C(CBr)C[C@@H](O)C(=O)O | 80 |
| O=C(O)C[C@@H](O)C(=O)CBr | 75 |
| CC(=O)OC[C@@H](Br)C(=O)O | 42 |
| O=C(O)CC[C@@H](Br)C(=O)O | 0 |

C4H6N2O4S (±2 kJ/mol):

| isomer | ΔH relative to the lowest isomer listed (kJ/mol) |
| --- | --- |
| CS(=O)(=O)COc1cnon1 | 176 |
| CS(=O)(=O)COc1ncno1 | 49 |
| COc1coc(S(N)(=O)=O)n1 | 0 |

C4H5ClFNO (±1.5 kJ/mol):

| isomer | ΔH relative to the lowest isomer listed (kJ/mol) |
| --- | --- |
| O=C1C[C@@H](F)CN1Cl | 61 |
| O=C(CF)/N=C/CCl | 58 |
| O=C(CCF)/N=C\Cl | 33 |
| O=C1N[C@@H](F)[C@@H]1CCl | 0 |

C12H12O (±1 kJ/mol):

| isomer | ΔH relative to the lowest isomer listed (kJ/mol) |
| --- | --- |
| C#C/C=C\OCCc1ccccc1 | 5 |
| C#C/C=C/OCCc1ccccc1 | 0 |

C6H11N3O2S (±0.9 kJ/mol):

| isomer | ΔH relative to the lowest isomer listed (kJ/mol) |
| --- | --- |
| N#C[C@@H]1CCCN[C@H]1S(N)(=O)=O | 7 |
| N#C[C@@H]1CCCN[C@@H]1S(N)(=O)=O | 0 |

C9H12N2S (±2 kJ/mol):

| isomer | ΔH relative to the lowest isomer listed (kJ/mol) |
| --- | --- |
| CSc1ccnc(C2CCC2)n1 | 94 |
| CC(C)c1ncc2c(n1)CCS2 | 0 |

C14H14ClNO2 (±1.2 kJ/mol):

| isomer | ΔH relative to the lowest isomer listed (kJ/mol) |
| --- | --- |
| CO/C(Cc1ccc(Cl)cc1)=N\Cc1ccco1 | 21 |
| CO/C(Cc1ccc(Cl)cc1)=N/Cc1ccco1 | 0 |